A distorted molecule, calculated positions (Å), displacements from the relaxed shape (Å), forces (kcal/mol/Å, ±0.2) and work on the way back, half of force times distance (kcal/mol). Atoms in the order of the SMILES, hydrogens last

**FC[C@H](Br)CC(F)(F)F**

14
positions, displacements, forces, work
F 0.944 0.535 -2.276 0.023 0.001 -0.023 -6.0 3.3 15.9 0.3
C 0.577 1.358 -1.197 0.009 -0.040 0.029 -9.4 46.3 -53.2 1.7
C -0.287 0.666 -0.256 0.044 0.010 0.003 -49.1 -45.1 25.2 1.3
Br -0.892 1.951 1.060 -0.010 -0.024 -0.002 5.1 7.8 4.6 0.1
C 0.393 -0.572 0.402 0.010 -0.048 0.033 -24.5 72.1 -44.0 2.6
C -0.520 -1.497 0.998 0.005 0.025 -0.042 12.7 -30.8 87.8 2.2
F 0.209 -2.569 1.454 0.029 0.009 -0.009 -6.5 9.9 0.1 0.1
F -1.407 -1.978 0.225 0.049 0.001 0.034 -45.0 -15.1 -41.6 1.8
F -1.156 -0.988 2.099 0.010 0.036 0.002 9.3 -6.9 -17.4 0.1
H 1.475 1.701 -0.723 -0.006 -0.029 0.009 12.5 6.0 3.5 0.1
H -0.012 2.244 -1.633 -0.062 -0.006 0.025 25.2 -27.2 13.1 0.5
H -1.261 0.387 -0.707 -0.020 0.043 0.058 18.6 -1.3 -1.7 0.3
H 0.844 -1.035 -0.426 -0.051 0.033 -0.001 25.0 -20.8 -17.4 1.0
H 1.046 -0.172 1.111 -0.077 0.021 0.015 32.0 1.7 25.0 1.0

Sum of the work: 13.0 kcal/mol. Energy above the relaxed shape: 12.8 kcal/mol